A distorted molecule, computed positions (Å), relaxed positions (Å), forces (kcal/mol/Å, ±0.2) and work on the way back, half of force times distance (kcal/mol). Atoms in the order of the SMILES, hydrogens last

## CN(C)/C=C/[C@@H](O)C(F)(F)F

21
positions, relaxed positions, forces, work
C -0.281 0.666 2.315 -0.320 0.663 2.323 -65.4 30.7 4.1 1.2
N -1.124 -0.081 1.379 -1.142 -0.067 1.386 6.3 1.6 -7.0 -0.1
C -2.552 0.114 1.558 -2.569 0.132 1.543 -5.5 5.2 -35.9 0.4
C -0.680 -0.172 0.049 -0.680 -0.173 0.096 30.5 23.5 64.7 1.5
C 0.546 0.210 -0.364 0.526 0.197 -0.364 -20.2 -8.0 -9.2 0.3
C 0.908 -0.101 -1.779 0.928 -0.089 -1.765 33.4 22.8 29.5 0.7
O 1.311 1.136 -2.365 1.312 1.117 -2.395 14.4 -25.7 -55.2 1.1
C 2.111 -1.060 -1.802 2.095 -1.070 -1.822 -28.1 -25.7 -10.9 0.5
F 3.157 -0.691 -1.101 3.140 -0.671 -1.099 2.5 5.7 5.2 0.0
F 2.509 -1.223 -3.079 2.524 -1.213 -3.091 4.7 -1.0 -0.6 0.0
F 1.717 -2.292 -1.361 1.732 -2.278 -1.391 8.4 19.2 -5.5 0.3
H -0.250 1.762 2.048 -0.233 1.724 2.058 7.3 -21.0 2.1 0.5
H 0.660 0.232 2.388 0.678 0.231 2.352 39.8 -13.0 -1.3 0.4
H -0.764 0.621 3.315 -0.760 0.584 3.314 7.4 -2.1 -14.2 0.1
H -3.131 -0.525 0.860 -3.102 -0.515 0.850 12.1 8.2 6.3 0.2
H -2.860 1.156 1.381 -2.869 1.169 1.352 1.7 -1.5 -1.5 0.0
H -2.879 -0.141 2.528 -2.863 -0.132 2.556 -0.7 -8.6 28.0 0.3
H -1.381 -0.655 -0.546 -1.384 -0.644 -0.581 -21.4 -16.6 -30.1 0.5
H 1.261 0.751 0.256 1.255 0.699 0.256 -6.0 -6.3 -6.0 0.2
H 0.090 -0.581 -2.292 0.108 -0.579 -2.299 -4.8 -4.6 -7.0 0.0
H 1.657 0.897 -3.288 1.625 0.913 -3.280 -16.5 17.2 44.5 0.6

Sum of the work: 8.5 kcal/mol. Energy above the relaxed shape: 8.6 kcal/mol